# Bond strengths of C#CCC(=O)NCCCO (calculated, isolated molecules, 298.15 K, ±0.5 kcal/mol)

| bond | radicals formed | bond dissociation enthalpy (kcal/mol) |
| --- | --- | --- |
| C-C | C#C[CH2] + O=[C]NCCCO | 79.0 |
| C-H | C#C[CH]C(=O)NCCCO + [H] | 86.9 |
| C-C | C#CCC(=O)N[CH2] + [CH2]CO | 88.0 |
| C-C | C#CCC(=O)NC[CH2] + [CH2]O | 91.7 |
| C-H | C#CCC(=O)N[CH]CCO + [H] | 95.7 |
| C-O | C#CCC(=O)NCC[CH2] + [OH] | 98.6 |
| C-H | C#CCC(=O)NCC[CH]O + [H] | 98.7 |
| C-H | C#CCC(=O)NC[CH]CO + [H] | 100.9 |
| C-N | C#CC[C]=O + [NH]CCCO | 102.4 |
| C-N | C#CCC([NH])=O + [CH2]CCO | 103.7 |
| O-H | C#CCC(=O)NCCC[O] + [H] | 108.7 |
| N-H | C#CCC(=O)[N]CCCO + [H] | 111.1 |
| C-C | [C]#C + [CH2]C(=O)NCCCO | 122.3 |
| C-H | [C]#CCC(=O)NCCCO + [H] | 133.7 |